**Enthalpies of isomers (computed, gas phase, 298.15 K)**

**C11H18BN3O4Si (±0.013 eV)**

isomer: enthalpy above the lowest of these (eV)
C[Si](C)(C)[C@@H](B(O)O)c1nc(C(N)=O)ccc1/C=N\O: 0.000
C[Si](C)(C)[C@@H](B(O)O)c1nc(C(N)=O)ccc1/C=N/O: 0.144

**C10H9N5O2 (±0.012 eV)**

O/N=C\ONc1ncc2cnc3c(c2n1)CC3: 0.000
O/N=C/ONc1ncc2cnc3c(c2n1)CC3: 0.015

**C10H10F2O (±0.02 eV)**

CC(=O)[C@@H](F)Cc1ccc(F)cc1: 0.000
COc1ccc(/C=C/C(F)F)cc1: 0.739
FC(F)CO/C=C/c1ccccc1: 0.797
FC(F)/C=C/OCc1ccccc1: 0.832
Cc1ccc([C@@H]2O[C@H]2C(F)F)cc1: 0.910
C#C[C@@H]1CCO[C@@H](C#C)[C@H]1C(F)F: 3.715

**C10H17BrN5O2PS2 (±0.013 eV)**

CP(C)[C@@H]1NCC[C@@H]1Sc1nnc(Br)c(CS(N)(=O)=O)n1: 0.000
CP(C)[C@@H]1NCC[C@H]1Sc1nnc(Br)c(CS(N)(=O)=O)n1: 0.080